A molecule relaxed and distorted, calculated positions (bohr). Atoms in the order of the SMILES, hydrogens last

CS(=O)(=O)[C@@H]1C=C[C@H](c2ccncc2)C=C1

0.4238 hartree higher:
| atom | x (bohr) | y (bohr) | z (bohr) |
| --- | --- | --- | --- |
| C1 | 2.401 | -0.142 | 4.657 |
| S2 | 2.200 | -3.812 | 4.887 |
| O3 | 4.713 | -4.307 | 5.011 |
| O4 | 0.657 | -4.364 | 7.029 |
| C5 | 0.637 | -4.136 | 1.589 |
| C6 | 2.325 | -3.233 | -0.375 |
| C7 | 1.627 | -1.660 | -2.194 |
| C8 | -1.087 | -0.925 | -2.716 |
| C9 | -1.130 | 2.073 | -2.907 |
| C10 | -2.245 | 2.783 | -5.021 |
| C11 | -2.294 | 5.374 | -5.164 |
| N12 | -1.325 | 7.314 | -3.297 |
| C13 | -0.288 | 6.386 | -1.646 |
| C14 | -0.387 | 3.441 | -1.102 |
| C15 | -2.479 | -1.608 | -0.148 |
| C16 | -1.708 | -3.239 | 1.926 |
| H17 | 0.301 | 0.534 | 5.053 |
| H18 | 3.236 | 0.138 | 6.649 |
| H19 | 3.268 | 0.703 | 3.728 |
| H20 | 0.476 | -6.646 | 2.011 |
| H21 | 4.636 | -3.826 | -0.438 |
| H22 | 2.953 | -1.326 | -3.529 |
| H23 | -1.850 | -1.876 | -4.134 |
| H24 | -2.964 | 1.890 | -6.636 |
| H25 | -3.064 | 6.613 | -7.092 |
| H26 | 0.579 | 7.714 | -0.472 |
| H27 | 0.727 | 2.581 | 1.107 |
| H28 | -4.488 | -1.199 | -0.180 |
| H29 | -3.205 | -3.610 | 3.312 |

Relaxed:
| atom | x (bohr) | y (bohr) | z (bohr) |
| --- | --- | --- | --- |
| C1 | 2.325 | -0.222 | 4.999 |
| S2 | 2.157 | -3.550 | 4.842 |
| O3 | 4.687 | -4.519 | 4.766 |
| O4 | 0.430 | -4.404 | 6.748 |
| C5 | 0.730 | -4.203 | 1.818 |
| C6 | 2.384 | -3.324 | -0.295 |
| C7 | 1.531 | -1.892 | -2.184 |
| C8 | -1.155 | -1.002 | -2.427 |
| C9 | -1.261 | 1.831 | -2.829 |
| C10 | -2.273 | 2.877 | -5.015 |
| C11 | -2.331 | 5.493 | -5.280 |
| N12 | -1.463 | 7.097 | -3.542 |
| C13 | -0.491 | 6.076 | -1.445 |
| C14 | -0.349 | 3.495 | -1.006 |
| C15 | -2.736 | -1.767 | -0.196 |
| C16 | -1.906 | -3.194 | 1.706 |
| H17 | 0.429 | 0.557 | 4.898 |
| H18 | 3.180 | 0.191 | 6.822 |
| H19 | 3.517 | 0.464 | 3.474 |
| H20 | 0.704 | -6.275 | 1.901 |
| H21 | 4.336 | -3.924 | -0.242 |
| H22 | 2.816 | -1.326 | -3.674 |
| H23 | -1.971 | -1.869 | -4.123 |
| H24 | -3.014 | 1.682 | -6.499 |
| H25 | -3.115 | 6.335 | -6.970 |
| H26 | 0.208 | 7.399 | -0.047 |
| H27 | 0.458 | 2.792 | 0.735 |
| H28 | -4.675 | -1.113 | -0.188 |
| H29 | -3.148 | -3.705 | 3.247 |